Calculated dissociation curves (gas phase, molecules kept rigid in the shapes that they have in contact, zero with the same shapes far apart, ±0.004 eV)

O=C(S)C[SiH3] and Cl (hydrogen chloride), O···Cl:

distance (Å): interaction energy (eV)
- 2.74: -0.117
- 2.94: -0.271
- 3.14: -0.304
- 3.34: -0.285
- 3.54: -0.248
- 3.84: -0.187
- 4.14: -0.136
- 4.64: -0.079
- 5.14: -0.047
- 6.14: -0.018
- 7.14: -0.008
- 9.14: -0.002

C=C(C)C(N)=O and C=C (ethylene), N···C:

- 3.09: -0.083
- 3.29: -0.147
- 3.49: -0.162
- 3.69: -0.153
- 3.89: -0.135
- 4.19: -0.104
- 4.49: -0.078
- 4.99: -0.046
- 5.49: -0.028
- 6.49: -0.011
- 7.49: -0.005
- 9.49: -0.002

CC[C@@H](Br)OC and C#C (acetylene), Br···C:

- 3.34: -0.075
- 3.54: -0.125
- 3.74: -0.137
- 3.94: -0.131
- 4.14: -0.116
- 4.44: -0.092
- 4.74: -0.070
- 5.24: -0.044
- 5.74: -0.028
- 6.74: -0.011
- 7.74: -0.006
- 9.74: -0.001

NC(=S)CS and CSC (dimethyl sulfide), H···S:

- 2.06: -0.186
- 2.26: -0.309
- 2.46: -0.338
- 2.66: -0.322
- 2.86: -0.287
- 3.16: -0.228
- 3.46: -0.176
- 3.96: -0.111
- 4.46: -0.072
- 5.46: -0.033
- 6.46: -0.017
- 8.46: -0.007

C[C@@H](S)N=O and c1ccsc1 (thiophene), S···S:

- 3.76: -0.119
- 3.96: -0.188
- 4.16: -0.205
- 4.36: -0.195
- 4.56: -0.175
- 4.86: -0.139
- 5.16: -0.106
- 5.66: -0.066
- 6.16: -0.042
- 7.16: -0.018
- 8.16: -0.008
- 10.16: -0.003

CC[C@@H](O)C#N and Br (hydrogen bromide), N···Br:

- 3.10: -0.100
- 3.30: -0.186
- 3.50: -0.205
- 3.70: -0.194
- 3.90: -0.171
- 4.20: -0.134
- 4.50: -0.102
- 5.00: -0.066
- 5.50: -0.044
- 6.50: -0.022
- 7.50: -0.012
- 9.50: -0.006